Reaction thermochemistry (calculated, gas phase, 298.15 K, ±0.6 kcal/mol)

reaction	heat of reaction (kcal/mol)
C=CCCOC(=O)OC + Cl (hydrogen chloride) ⇌ COC(=O)OCCC(C)Cl	-17.4
C=CCCOC(=O)OC + Cl (hydrogen chloride) ⇌ COC(=O)OCCCCCl	-14.6
CC(=O)C1C=C(C#N)C1 + Br (hydrogen bromide) ⇌ CC(=O)C1CC(Br)(C#N)C1	-16.9
CC(=O)C1C=C(C#N)C1 + ClCl (chlorine) ⇌ N#CC1=CC(C(=O)CCl)C1 + Cl (hydrogen chloride)	-24.9
CS(=O)(=O)CC(=O)c1cccc(C(=O)O)c1 + ClCl (chlorine) ⇌ O=C(O)c1cccc(C(=O)CS(=O)(=O)CCl)c1 + Cl (hydrogen chloride)	-22.7
CS(=O)(=O)CC(=O)c1cccc(C(=O)O)c1 + NO (hydroxylamine) ⇌ CS(=O)(=O)CC(=NO)c1cccc(C(=O)O)c1 + O (water)	-11.6
OB(O)C1C=C1S + Br (hydrogen bromide) ⇌ OB(O)C1CC1(S)Br	-36.8
OB(O)C1C=C1S + [H][H] (hydrogen) ⇌ OB(O)C1CC1S	-53.1